Isomers (calculated, isolated molecules, 298.15 K):

C6H12O2 (±0.8 kJ/mol)

isomer: ΔH relative to the lowest isomer listed (kJ/mol)
CCO/C=C\COC: 8
CCO/C=C/COC: 0

C19H30FNO2S (±1.4 kJ/mol)

CC(C)[C@H]1CC[C@@H](C(C)(C)C)C[C@H]1C(=O)Oc1cc(CN)c(F)s1: 8
CC(C)[C@H]1CC[C@@H](C(C)(C)C)C[C@@H]1C(=O)Oc1cc(CN)c(F)s1: 5
CC(C)[C@H]1CC[C@H](C(C)(C)C)C[C@H]1C(=O)Oc1cc(CN)c(F)s1: 2
CC(C)[C@H]1CC[C@H](C(C)(C)C)C[C@@H]1C(=O)Oc1cc(CN)c(F)s1: 0

C12H12O3 (±1 kJ/mol)

CC(=O)[C@H](O)/C=C\C(=O)c1ccccc1: 1
CC(=O)[C@H](O)/C=C/C(=O)c1ccccc1: 0

C7H12O5S (±1 kJ/mol)

CC(=O)O[C@H]1CO[C@@H](S(C)(=O)=O)C1: 7
CC(=O)O[C@H]1CO[C@H](S(C)(=O)=O)C1: 0

C6H11NO2 (±1.7 kJ/mol)

CN(C)CC(C=O)C=O: 127
N#CC(CCO)CCO: 53
N[C@H](CC1CC1)C(=O)O: 34
C=CC[C@H](CN)C(=O)O: 8
C=C(C)[C@H](CN)C(=O)O: 0

C15H26N4O3 (±1.3 kJ/mol)

O=C(N[C@H]1N[C@H]2CCC[C@H]2CO1)[C@H]1CCC[C@@H]2CNO[C@H]2N1: 16
O=C(N[C@H]1N[C@H]2CCC[C@H]2CO1)[C@@H]1CCC[C@@H]2CNO[C@@H]2N1: 9
O=C(N[C@H]1N[C@H]2CCC[C@H]2CO1)[C@H]1CCC[C@H]2CNO[C@@H]2N1: 5
O=C(N[C@H]1N[C@H]2CCC[C@H]2CO1)[C@@H]1CCC[C@H]2CNO[C@H]2N1: 0